# Conformers, calculated (gas phase, atoms numbered as in the SMILES, hydrogens last, ±0.004 eV)

## N#Cc1ncccc1S(=O)(=O)NC1CCCCC1

conformer,shape,energy above the lowest (eV)
1,C7-C8-S9-O10 -120°; C8-S9-N12-C13 -68°; S9-N12-C13-C14 113°; N12 on C13 equatorial,0.000
2,C7-C8-S9-O10 11°; C8-S9-N12-C13 -67°; S9-N12-C13-C14 -112°; N12 on C13 equatorial,0.003
3,C7-C8-S9-O10 -12°; C8-S9-N12-C13 68°; S9-N12-C13-C14 108°; N12 on C13 equatorial,0.003
4,C7-C8-S9-O10 -120°; C8-S9-N12-C13 124°; S9-N12-C13-C14 78°; N12 on C13 equatorial,0.035

## N#Cc1nccn1/C=N/O

conformer,shape,energy above the lowest (eV)
1,C6-N7-C8-N9 0°; C8-N9-O10-H14 180°,0.000
2,C6-N7-C8-N9 -180°; C8-N9-O10-H14 180°,0.133

## N#Cc1nccn1/C=N\O

conformer,shape,energy above the lowest (eV)
1,C6-N7-C8-N9 0°; C8-N9-O10-H14 180°,0.000
2,C6-N7-C8-N9 130°; C8-N9-O10-H14 176°,0.152

## N#Cc1nccnc1NCc1nccc2nn[nH]c12

conformer,shape,energy above the lowest (eV)
1,N7-C8-N9-C10 7°; C8-N9-C10-C11 -99°; N9-C10-C11-N12 -103°; hydrogen bond N18-H···N7 2.08 Å,0.000
2,N7-C8-N9-C10 13°; C8-N9-C10-C11 -76°; N9-C10-C11-N12 158°,0.110
3,N7-C8-N9-C10 151°; C8-N9-C10-C11 -67°; N9-C10-C11-N12 -55°; hydrogen bond N18-H···N1 2.15 Å,0.139
4,N7-C8-N9-C10 -17°; C8-N9-C10-C11 164°; N9-C10-C11-N12 140°,0.148

## N#Cc1nccnc1S(=O)(=O)c1ccccc1

conformer,shape,energy above the lowest (eV)
1,N7-C8-S9-O10 -14°; C8-S9-C12-C13 -84°,0.000
2,N7-C8-S9-O10 -115°; C8-S9-C12-C13 -90°,0.039

## N#Cc1ncn(CCOC=O)c1Nc1nncs1

conformer,shape,energy above the lowest (eV)
1,C5-N6-C7-C8 69°; N6-C7-C8-O9 -70°; C7-C8-O9-C10 -82°; C8-O9-C10-O11 2°; N6-C12-N13-C14 75°,0.000
2,C5-N6-C7-C8 -112°; N6-C7-C8-O9 55°; C7-C8-O9-C10 -99°; C8-O9-C10-O11 0°; N6-C12-N13-C14 123°,0.007
3,C5-N6-C7-C8 -113°; N6-C7-C8-O9 53°; C7-C8-O9-C10 76°; C8-O9-C10-O11 -1°; N6-C12-N13-C14 70°,0.020
4,C5-N6-C7-C8 -69°; N6-C7-C8-O9 177°; C7-C8-O9-C10 -81°; C8-O9-C10-O11 2°; N6-C12-N13-C14 -75°,0.024
5,C5-N6-C7-C8 -93°; N6-C7-C8-O9 64°; C7-C8-O9-C10 -177°; C8-O9-C10-O11 -1°; N6-C12-N13-C14 86°,0.091